# Computed tautomers (isolated molecules, 298.15 K, ±1.9 to 4 kJ/mol)

| tautomer A | tautomer B | ΔH (A to B) (kJ/mol) | ΔG (A to B) (kJ/mol) |
| --- | --- | --- | --- |
| O=CCCCCC[N+](=O)[O-] | O=CCCCCC=[N+]([O-])O | 46.8 | 47.2 |
| O=CCCCCC[N+](=O)[O-] | [O-][N+](O)=CCCCC=CO | 82.7 | 83.1 |
| O=CCCCCC[N+](=O)[O-] | O=[N+]([O-])CCCCC=CO | 30.9 | 34.0 |
| CC(=O)Oc1ccnc(N(C)C)c1 | C=C(O)Oc1ccnc(N(C)C)c1 | 102.1 | 103.9 |
| COC(=O)c1ccc(N[N+](=O)[O-])o1 | COC(O)=C1C=CC(=N[N+](=O)[O-])O1 | 94.2 | 92.8 |
| COC(=O)c1ccc(N[N+](=O)[O-])o1 | COC(=O)C1C=CC(=N[N+](=O)[O-])O1 | 23.9 | 23.3 |
| COC(=O)c1ccc(N[N+](=O)[O-])o1 | COC(=O)C1=CCC(=N[N+](=O)[O-])O1 | 29.7 | 28.4 |
| CP(C)c1cccc(CNC2CCC([N+](=O)[O-])CC2(N)CCO)c1 | CP(C)c1cccc(CNC2CCC(=[N+]([O-])O)CC2(N)CCO)c1 | 63.4 | 57.9 |
| COC(=O)COCN(C)C | COC(O)=COCN(C)C | 93.6 | 98.5 |
| CC(=O)CC(=S)OCC(F)F | CC(=O)C=C(S)OCC(F)F | 31.1 | 33.5 |
| CC(=O)CC(=S)OCC(F)F | C=C(O)CC(=S)OCC(F)F | 50.7 | 53.6 |
| CC(=O)CC(=S)OCC(F)F | CC(O)=CC(=S)OCC(F)F | -15.2 | -9.9 |
| CC(=O)CC(=S)OCC(F)F | C=C(O)C=C(S)OCC(F)F | 99.9 | 102.4 |